Calculated reaction enthalpies from bond strengths (gas phase, 298.15 K, bond dissociation enthalpies in kJ/mol, ±1.9 kJ/mol)

CP(C)CC=[N+]=[N-] + hydrogen bromide, Br → CP(C)CBr + diazomethane, C=[N+]=[N-]
Broken: C-C in CP(C)CC=[N+]=[N-] 340.3, Br-H in hydrogen bromide, Br 364.7
Formed: C-Br in CP(C)CBr 279.1, C-H in diazomethane, C=[N+]=[N-] 411.5
ΔH = 705.0 - 690.6 = 14.4 kJ/mol